Calculated positions (bohr), relaxed molecules. Atoms in no particular order

atom x y z
C1 1.302 -0.874 -0.665
F2 -4.013 5.124 -3.565
O3 -0.338 -1.332 1.400
C4 3.184 1.244 -0.183
O5 4.780 1.789 -1.700
O6 2.903 -3.272 3.340
C7 -3.034 2.947 -4.276
O8 -1.532 2.106 -2.421
F9 -1.788 3.296 -6.445
C10 -1.074 -2.811 5.517
F11 -4.926 1.346 -4.780
H12 0.931 -0.041 -4.584
H13 -0.201 -3.879 7.031
O14 2.853 2.411 2.030
C15 -0.291 -0.243 -2.941
H16 4.144 3.697 2.133
C17 0.752 -2.548 3.381
H18 -2.783 -3.747 4.868
H19 -1.597 -0.937 6.184
H20 -1.686 -1.722 -3.248
H21 2.418 -2.554 -1.083

Bonds of each atom but hydrogen, with their lengths:
C1: O3 2.676, C4 2.874, C15 2.849, H21 2.060
F2: C7 2.491
O3: C1 2.676, C17 2.567
C4: C1 2.874, O5 2.268, O14 2.524
O5: C4 2.268
O6: C17 2.270
C7: F2 2.491, O8 2.531, F9 2.526, F11 2.529
O8: C7 2.531, C15 2.707
F9: C7 2.526
C10: H13 2.048, C17 2.822, H18 2.054, H19 2.057
F11: C7 2.529
O14: C4 2.524, H16 1.825
C15: C1 2.849, O8 2.707, H12 2.058, H20 2.056
C17: O3 2.567, O6 2.270, C10 2.822

Double bonds: C4=O5, O6=C17

C1 [C@@H]: H21, C15, C4 clockwise seen from O3

SMILES: CC(=O)O[C@@H](COC(F)(F)F)C(=O)O

Atoms in the order of the SMILES: C10, C17, O6, O3, C1, C15, O8, C7, F9, F2, F11, C4, O5, O14

atom x y z
H1 2.042 -5.546 1.176
C2 -0.766 -3.408 -0.743
C3 -1.112 1.061 -0.564
H4 -3.723 3.840 4.250
O5 -1.660 -3.409 -2.836
H6 -0.288 -7.376 -0.430
H7 2.202 3.352 2.184
H8 -3.298 0.516 3.970
H9 -1.001 -5.817 2.468
H10 5.547 1.624 -4.040
C11 0.931 1.980 -2.326
H12 -5.268 2.158 1.785
O13 -1.431 2.796 1.380
B14 3.606 2.450 -1.024
O15 5.808 2.180 -2.339
H16 1.061 0.633 -3.882
H17 0.282 3.759 -3.151
O18 3.840 3.205 1.408
C19 0.047 -5.702 0.704
O20 -0.362 -1.291 0.613
H21 -2.901 0.712 -1.532
C22 -3.557 2.277 2.934

Bonds of each atom but hydrogen, with their lengths:
C2: O5 2.276, C19 2.831, O20 2.546
C3: C11 2.850, O13 2.625, O20 2.735, H21 2.064
O5: C2 2.276
C11: C3 2.850, B14 3.012, H16 2.062, H17 2.066
O13: C3 2.625, C22 2.684
B14: C11 3.012, O15 2.579, O18 2.557
O15: H10 1.808, B14 2.579
O18: H7 1.818, B14 2.557
C19: H1 2.056, C2 2.831, H6 2.050, H9 2.055
O20: C2 2.546, C3 2.735
C22: H4 2.050, H8 2.059, H12 2.064, O13 2.684

Double bond: C2=O5

C3 [C@@H]: H21, C11, O20 clockwise seen from O13

SMILES: CO[C@@H](CB(O)O)OC(C)=O

Atoms in the order of the SMILES: C22, O13, C3, C11, B14, O15, O18, O20, C2, C19, O5